Calculated heats of reaction (isolated molecules, 298.15 K, ±2 kJ/mol)

{"reaction": "C=NC(=O)CO + chlorine, ClCl = C=NC(=O)C(O)Cl + hydrogen chloride, Cl", "type": "chlorination of a saturated carbon", "heat_of_reaction_kj_per_mol": -130.2, "delta_g_kj_per_mol": -127.1}
{"reaction": "C=NC(=O)CO + hydrogen, [H][H] = CNC(=O)CO", "type": "hydrogenation of the C=N bond", "heat_of_reaction_kj_per_mol": -156.3, "delta_g_kj_per_mol": -123.5}
{"reaction": "C=NC(=O)CO = C=NC(=O)C=O + hydrogen, [H][H]", "type": "loss of hydrogen from the alcohol", "heat_of_reaction_kj_per_mol": 106.9, "delta_g_kj_per_mol": 69.2}
{"reaction": "C=NC(=O)CO + methane, C = C=NC=O + ethanol, CCO", "type": "exchange of groups with methane", "heat_of_reaction_kj_per_mol": 51.4, "delta_g_kj_per_mol": 42.4}
{"reaction": "C=NC(=O)CO + methane, C = C=NC(C)=O + methanol, CO", "type": "exchange of groups with methane", "heat_of_reaction_kj_per_mol": 24.6, "delta_g_kj_per_mol": 15.0}
{"reaction": "C=NC(=O)COC + hydrogen, [H][H] = CNC(=O)COC", "type": "hydrogenation of the C=N bond", "heat_of_reaction_kj_per_mol": -168.3, "delta_g_kj_per_mol": -135.4}
{"reaction": "C=NC(=O)COC + methane, C = C=NC=O + CCOC", "type": "exchange of groups with methane", "heat_of_reaction_kj_per_mol": 35.8, "delta_g_kj_per_mol": 26.8}
{"reaction": "C=NC(=O)COC + chlorine, ClCl = C=NC(=O)COCCl + hydrogen chloride, Cl", "type": "chlorination of a saturated carbon", "heat_of_reaction_kj_per_mol": -135.5, "delta_g_kj_per_mol": -132.5}
{"reaction": "C=NC(=O)COC + methane, C = C=NC(C)=O + dimethyl ether, COC", "type": "exchange of groups with methane", "heat_of_reaction_kj_per_mol": 9.5, "delta_g_kj_per_mol": 1.7}
{"reaction": "C=NC(=O)COC + chlorine, ClCl = C=NC(=O)C(Cl)OC + hydrogen chloride, Cl", "type": "chlorination of a saturated carbon", "heat_of_reaction_kj_per_mol": -124.9, "delta_g_kj_per_mol": -123.2}
{"reaction": "C=NC(=O)COc1ccccc1 + nitric acid, O[N+](=O)[O-] = C=NC(=O)COc1ccccc1[N+](=O)[O-] + water, O", "type": "nitration of the aromatic ring with nitric acid", "heat_of_reaction_kj_per_mol": -99.5, "delta_g_kj_per_mol": -94.6}
{"reaction": "C=NC(=O)COc1ccccc1 + methane, C = C=NC=O + CCOc1ccccc1", "type": "exchange of groups with methane", "heat_of_reaction_kj_per_mol": 36.7, "delta_g_kj_per_mol": 25.1}
{"reaction": "C=NC(=O)COc1ccccc1 + nitric acid, O[N+](=O)[O-] = C=NC(=O)COc1ccc([N+](=O)[O-])cc1 + water, O", "type": "nitration of the aromatic ring with nitric acid", "heat_of_reaction_kj_per_mol": -126.0, "delta_g_kj_per_mol": -120.3}
{"reaction": "C=NC(=O)COc1ccccc1 + chlorine, ClCl = C=NC(=O)C(Cl)Oc1ccccc1 + hydrogen chloride, Cl", "type": "chlorination of a saturated carbon", "heat_of_reaction_kj_per_mol": -113.5, "delta_g_kj_per_mol": -112.7}
{"reaction": "C=NC(=O)COc1ccccc1 + chlorine, ClCl = C=NC(=O)COc1cccc(Cl)c1 + hydrogen chloride, Cl", "type": "chlorination of the aromatic ring", "heat_of_reaction_kj_per_mol": -116.7, "delta_g_kj_per_mol": -114.7}
{"reaction": "C=NC(=O)COc1ccccc1 + hydrogen, [H][H] = CNC(=O)COc1ccccc1", "type": "hydrogenation of the C=N bond", "heat_of_reaction_kj_per_mol": -164.2, "delta_g_kj_per_mol": -131.1}
{"reaction": "C=NC(=O)COc1ccccc1 + chlorine, ClCl = C=NC(=O)COc1ccccc1Cl + hydrogen chloride, Cl", "type": "chlorination of the aromatic ring", "heat_of_reaction_kj_per_mol": -109.4, "delta_g_kj_per_mol": -107.5}
{"reaction": "C=NC(=O)COc1ccccc1 + methane, C = C=NC(C)=O + anisole, COc1ccccc1", "type": "exchange of groups with methane", "heat_of_reaction_kj_per_mol": 10.7, "delta_g_kj_per_mol": -1.6}
{"reaction": "C=NC(=O)CS + hydrogen, [H][H] = CNC(=O)CS", "type": "hydrogenation of the C=N bond", "heat_of_reaction_kj_per_mol": -161.9, "delta_g_kj_per_mol": -126.8}
{"reaction": "C=NC(=O)CS + chlorine, ClCl = C=NC(=O)C(S)Cl + hydrogen chloride, Cl", "type": "chlorination of a saturated carbon", "heat_of_reaction_kj_per_mol": -108.0, "delta_g_kj_per_mol": -104.2}
{"reaction": "C=NC(=O)CS + methane, C = C=NC=O + CCS", "type": "exchange of groups with methane", "heat_of_reaction_kj_per_mol": 42.6, "delta_g_kj_per_mol": 35.2}
{"reaction": "C=NC(=O)CS + methane, C = C=NC(C)=O + methanethiol, CS", "type": "exchange of groups with methane", "heat_of_reaction_kj_per_mol": 6.7, "delta_g_kj_per_mol": -1.5}
{"reaction": "C=NC(=O)CS(C)=O + methane, C = C=NC=O + CCS(C)=O", "type": "exchange of groups with methane", "heat_of_reaction_kj_per_mol": 46.0, "delta_g_kj_per_mol": 34.6}
{"reaction": "C=NC(=O)CS(C)=O + chlorine, ClCl = C=NC(=O)C(Cl)S(C)=O + hydrogen chloride, Cl", "type": "chlorination of a saturated carbon", "heat_of_reaction_kj_per_mol": -100.6, "delta_g_kj_per_mol": -98.8}
{"reaction": "C=NC(=O)CS(C)=O + chlorine, ClCl = C=NC(=O)CS(=O)CCl + hydrogen chloride, Cl", "type": "chlorination of a saturated carbon", "heat_of_reaction_kj_per_mol": -105.6, "delta_g_kj_per_mol": -103.0}
{"reaction": "C=NC(=O)CS(C)=O + hydrogen, [H][H] = CNC(=O)CS(C)=O", "type": "hydrogenation of the C=N bond", "heat_of_reaction_kj_per_mol": -168.3, "delta_g_kj_per_mol": -134.2}
{"reaction": "C=NC(=O)CS(C)=O + methane, C = C=NC(C)=O + dimethyl sulfoxide, CS(C)=O", "type": "exchange of groups with methane", "heat_of_reaction_kj_per_mol": 9.9, "delta_g_kj_per_mol": -2.2}
{"reaction": "C=NC(=O)CSC + hydrogen, [H][H] = CNC(=O)CSC", "type": "hydrogenation of the C=N bond", "heat_of_reaction_kj_per_mol": -159.7, "delta_g_kj_per_mol": -125.6}
{"reaction": "C=NC(=O)CSC + chlorine, ClCl = C=NC(=O)CSCCl + hydrogen chloride, Cl", "type": "chlorination of a saturated carbon", "heat_of_reaction_kj_per_mol": -109.4, "delta_g_kj_per_mol": -105.6}
{"reaction": "C=NC(=O)CSC + hydrogen peroxide, OO = C=NC(=O)CS(C)=O + water, O", "type": "oxidation of the sulfur atom with hydrogen peroxide", "heat_of_reaction_kj_per_mol": -217.6, "delta_g_kj_per_mol": -208.9}
{"reaction": "C=NC(=O)CSC + methane, C = C=NC=O + CCSC", "type": "exchange of groups with methane", "heat_of_reaction_kj_per_mol": 50.3, "delta_g_kj_per_mol": 41.0}
{"reaction": "C=NC(=O)CSC + chlorine, ClCl = C=NC(=O)C(Cl)SC + hydrogen chloride, Cl", "type": "chlorination of a saturated carbon", "heat_of_reaction_kj_per_mol": -103.5, "delta_g_kj_per_mol": -100.2}
{"reaction": "C=NC(=O)CSC + methane, C = C=NC(C)=O + dimethyl sulfide, CSC", "type": "exchange of groups with methane", "heat_of_reaction_kj_per_mol": 12.6, "delta_g_kj_per_mol": 4.2}
{"reaction": "C=NC(=O)C[N+](=O)[O-] + 3 hydrogen, [H][H] = C=NC(=O)CN + 2 water, O", "type": "reduction of the nitro group with hydrogen", "heat_of_reaction_kj_per_mol": -451.8, "delta_g_kj_per_mol": -436.9}
{"reaction": "C=NC(=O)C[N+](=O)[O-] + hydrogen, [H][H] = CNC(=O)C[N+](=O)[O-]", "type": "hydrogenation of the C=N bond", "heat_of_reaction_kj_per_mol": -164.9, "delta_g_kj_per_mol": -129.9}
{"reaction": "C=NC(=O)C[N+](=O)[O-] + methane, C = C=NC(C)=O + nitromethane, C[N+](=O)[O-]", "type": "exchange of groups with methane", "heat_of_reaction_kj_per_mol": -6.0, "delta_g_kj_per_mol": -17.3}
{"reaction": "C=NC(=O)C[N+](=O)[O-] + methane, C = C=NC=O + CC[N+](=O)[O-]", "type": "exchange of groups with methane", "heat_of_reaction_kj_per_mol": 24.9, "delta_g_kj_per_mol": 16.1}
{"reaction": "C=NC(=O)C[N+](=O)[O-] + chlorine, ClCl = C=NC(=O)C(Cl)[N+](=O)[O-] + hydrogen chloride, Cl", "type": "chlorination of a saturated carbon", "heat_of_reaction_kj_per_mol": -89.4, "delta_g_kj_per_mol": -86.1}
{"reaction": "C=NC(=O)C[Si](C)(C)C + chlorine, ClCl = C=NC(=O)C[Si](C)(C)CCl + hydrogen chloride, Cl", "type": "chlorination of a saturated carbon", "heat_of_reaction_kj_per_mol": -108.5, "delta_g_kj_per_mol": -105.3}
{"reaction": "C=NC(=O)C[Si](C)(C)C + hydrogen, [H][H] = CNC(=O)C[Si](C)(C)C", "type": "hydrogenation of the C=N bond", "heat_of_reaction_kj_per_mol": -151.3, "delta_g_kj_per_mol": -118.0}
{"reaction": "C=NC(=O)C[Si](C)(C)C + methane, C = C=NC=O + CC[Si](C)(C)C", "type": "exchange of groups with methane", "heat_of_reaction_kj_per_mol": 69.1, "delta_g_kj_per_mol": 58.3}
{"reaction": "C=NC(=O)C[Si](C)(C)C + chlorine, ClCl = C=NC(=O)C(Cl)[Si](C)(C)C + hydrogen chloride, Cl", "type": "chlorination of a saturated carbon", "heat_of_reaction_kj_per_mol": -105.8, "delta_g_kj_per_mol": -103.4}
{"reaction": "C=NC(=O)C[Si](C)(C)C + methane, C = C=NC(C)=O + C[Si](C)(C)C", "type": "exchange of groups with methane", "heat_of_reaction_kj_per_mol": 16.6, "delta_g_kj_per_mol": 11.8}